# Computed electron affinities of radicals (gas phase, 298.15 K, machine-learned potential, ±0.4 kcal/mol)

| radical | anion | electron affinity (kcal/mol) |
| --- | --- | --- |
| O=CC1C[N]CCO1 | O=CC1C[N-]CCO1 | 30.4 |
| [CH2]C(=O)C(O)CCl | [CH2-]C(=O)C(O)CCl | 59.7 |
| CC(=O)C([O])CCl | CC(=O)C([O-])CCl | 64.9 |